## Conformers of B(Cc1ccco1)c1ccco1 (calculated, isolated molecules, atoms numbered as in the SMILES, hydrogens last, ±0.4 kJ/mol)

conformer: shape, ΔE (kJ/mol)
1: C8-B1-C2-C3 -10°; B1-C2-C3-C4 106°; C2-B1-C8-C9 2°, 0.00
2: C8-B1-C2-C3 -180°; B1-C2-C3-C4 -119°; C2-B1-C8-C9 -179°, 4.53
3: C8-B1-C2-C3 -85°; B1-C2-C3-C4 -79°; C2-B1-C8-C9 -3°, 7.38
4: C8-B1-C2-C3 180°; B1-C2-C3-C4 -116°; C2-B1-C8-C9 0°, 9.37
5: C8-B1-C2-C3 -91°; B1-C2-C3-C4 118°; C2-B1-C8-C9 1°, 10.51